Bond strengths (computed, isolated molecules, 298.15 K, ±0.6 kcal/mol)

CC(=O)CC(=S)OCc1ccc(C)cc1

bond	radicals formed	bond dissociation enthalpy (kcal/mol)
C-O	CC(=O)CC([O])=S + [CH2]c1ccc(C)cc1	52.7
C-C	acetyl radical (C[C]=O) + [CH2]C(=S)OCc1ccc(C)cc1	72.3
C-C	[CH2]C(C)=O + Cc1ccc(CO[C]=S)cc1	82.5
C-C	methyl radical ([CH3]) + Cc1ccc(COC(=S)C[C]=O)cc1	84.8
C-H	CC(=O)CC(=S)O[CH]c1ccc(C)cc1 + hydrogen atom ([H])	86.5
C-H	CC(=O)[CH]C(=S)OCc1ccc(C)cc1 + hydrogen atom ([H])	87.8
C-H	[CH2]c1ccc(COC(=S)CC(C)=O)cc1 + hydrogen atom ([H])	89.6
C-O	CC(=O)C[C]=S + Cc1ccc(C[O])cc1	95.7
C-H	[CH2]C(=O)CC(=S)OCc1ccc(C)cc1 + hydrogen atom ([H])	96.0
C-C	[CH2]OC(=S)CC(C)=O + Cc1cc[c]cc1	103.0
C-C	CC(=O)CC(=S)OCc1cc[c]cc1 + methyl radical ([CH3])	103.5
C-H	CC(=O)CC(=S)OCc1[c]cc(C)cc1 + hydrogen atom ([H])	112.7
C-H	CC(=O)CC(=S)OCc1c[c]c(C)cc1 + hydrogen atom ([H])	112.7

NCC(CC(=O)O)C[N+](=O)[O-]

bond	radicals formed	bond dissociation enthalpy (kcal/mol)
C-N	[CH2]C(CN)CC(=O)O + O=[N+][O-]	62.4
C-C	[CH2]N + O=C(O)C[CH]C[N+](=O)[O-]	82.9
C-C	NC[CH]C[N+](=O)[O-] + [CH2]C(=O)O	84.9
C-N	amino radical ([NH2]) + [CH2]C(CC(=O)O)C[N+](=O)[O-]	86.8
C-C	NC[CH]CC(=O)O + [CH2][N+](=O)[O-]	89.3
C-H	N[CH]C(CC(=O)O)C[N+](=O)[O-] + hydrogen atom ([H])	91.7
C-C	[CH2]C(CN)C[N+](=O)[O-] + O=[C]O	93.4
C-H	NCC([CH]C(=O)O)C[N+](=O)[O-] + hydrogen atom ([H])	95.6
C-H	NCC([CH][N+](=O)[O-])CC(=O)O + hydrogen atom ([H])	97.3
C-H	NC[C](CC(=O)O)C[N+](=O)[O-] + hydrogen atom ([H])	97.8
N-H	[NH]CC(CC(=O)O)C[N+](=O)[O-] + hydrogen atom ([H])	100.1
C-O	NCC(C[C]=O)C[N+](=O)[O-] + hydroxyl radical ([OH])	109.7
O-H	NCC(CC([O])=O)C[N+](=O)[O-] + hydrogen atom ([H])	110.8